**Computed tautomers (isolated molecules, 298.15 K, machine-learned potential, ±0.3 kcal/mol)**

| tautomer A | tautomer B | ΔH (A to B) (kcal/mol) | ΔG (A to B) (kcal/mol) |
| --- | --- | --- | --- |
| C#Cc1ccn[nH]1 | C#Cc1cc[nH]n1 | 0.7 | 0.7 |